**Calculated conformers (isolated molecules, atoms numbered as in the SMILES, hydrogens last, ±0.4 kJ/mol)**

O=C(C[C@H]1CCN1CCc1ccccc1)c1nnsn1:

| conformer | shape | ΔE (kJ/mol) |
| --- | --- | --- |
| 1 | O1-C2-C3-C4 -90°; C2-C3-C4-C5 -158°; C6-N7-C8-C9 77°; N7-C8-C9-C10 -180°; C8-C9-C10-C11 -82° | 0.0 |
| 2 | O1-C2-C3-C4 -96°; C2-C3-C4-C5 -107°; C6-N7-C8-C9 69°; N7-C8-C9-C10 59°; C8-C9-C10-C11 -109° | 0.4 |
| 3 | O1-C2-C3-C4 82°; C2-C3-C4-C5 -58°; C6-N7-C8-C9 176°; N7-C8-C9-C10 180°; C8-C9-C10-C11 79° | 2.2 |
| 4 | O1-C2-C3-C4 2°; C2-C3-C4-C5 72°; C6-N7-C8-C9 73°; N7-C8-C9-C10 -179°; C8-C9-C10-C11 -87° | 4.1 |
| 5 | O1-C2-C3-C4 -9°; C2-C3-C4-C5 -180°; C6-N7-C8-C9 72°; N7-C8-C9-C10 -180°; C8-C9-C10-C11 -79° | 4.3 |

O=C(C[C@H]1CCNC1)c1ccccc1:

| conformer | shape | ΔE (kJ/mol) |
| --- | --- | --- |
| 1 | O1-C2-C3-C4 -4°; C2-C3-C4-C5 173°; O1-C2-C9-C10 0° | 0.0 |
| 2 | O1-C2-C3-C4 -1°; C2-C3-C4-C5 172°; O1-C2-C9-C10 -180° | 0.1 |
| 3 | O1-C2-C3-C4 -4°; C2-C3-C4-C5 174°; O1-C2-C9-C10 -178° | 2.8 |
| 4 | O1-C2-C3-C4 -2°; C2-C3-C4-C5 -64°; O1-C2-C9-C10 -179° | 2.9 |
| 5 | O1-C2-C3-C4 7°; C2-C3-C4-C5 65°; O1-C2-C9-C10 -3° | 4.3 |

O=C(C[C@H]1CCNC1)c1cnccn1:

| conformer | shape | ΔE (kJ/mol) |
| --- | --- | --- |
| 1 | O1-C2-C3-C4 0°; C2-C3-C4-C5 172°; O1-C2-C9-C10 2° | 0.0 |
| 2 | O1-C2-C3-C4 -103°; C2-C3-C4-C5 63°; O1-C2-C9-C10 7° | 2.9 |
| 3 | O1-C2-C3-C4 -103°; C2-C3-C4-C5 58°; O1-C2-C9-C10 6° | 3.4 |
| 4 | O1-C2-C3-C4 -101°; C2-C3-C4-C5 61°; O1-C2-C9-C10 5° | 3.5 |
| 5 | O1-C2-C3-C4 76°; C2-C3-C4-C5 66°; O1-C2-C9-C10 -1° | 5.3 |

O=C(C[C@H]1CCN[C@H]2CCC[C@H]12)c1ccc2[nH]cnc2c1:

| conformer | shape | ΔE (kJ/mol) |
| --- | --- | --- |
| 1 | O1-C2-C3-C4 11°; C2-C3-C4-C5 69°; O1-C2-C13-C14 -6°; C3 on C4 equatorial; C9 on C8 equatorial; C11 on C12 equatorial | 0.0 |
| 2 | O1-C2-C3-C4 -102°; C2-C3-C4-C5 65°; O1-C2-C13-C14 4°; C3 on C4 equatorial; C9 on C8 equatorial; C11 on C12 equatorial | 3.3 |
| 3 | O1-C2-C3-C4 9°; C2-C3-C4-C5 70°; O1-C2-C13-C14 -4°; C3 on C4 equatorial; C9 on C8 equatorial; C11 on C12 equatorial | 3.3 |
| 4 | O1-C2-C3-C4 -105°; C2-C3-C4-C5 62°; O1-C2-C13-C14 -171°; C3 on C4 equatorial; C9 on C8 equatorial; C11 on C12 equatorial | 4.4 |
| 5 | O1-C2-C3-C4 -98°; C2-C3-C4-C5 67°; O1-C2-C13-C14 -179°; C3 on C4 equatorial; C9 on C8 equatorial; C11 on C12 equatorial | 4.8 |